**Electron affinities of radicals (calculated, isolated molecules, 298.15 K, from a machine-learned potential, ±0.4 kcal/mol)**

| radical | anion | electron affinity (kcal/mol) |
| --- | --- | --- |
| COCC=C[O] | COCC=C[O-] | 48.9 |
| COOC=CC([NH])=O | COOC=CC([NH-])=O | 68.2 |